Geometry (computed, isolated molecules, Å, at the energy minimum)

31
C13H15FO2
H 0.79 -4.38 -2.58
O -0.54 -1.11 -0.25
C -0.91 -2.35 -3.16
C 0.18 -2.41 -2.12
H 1.34 0.84 -0.10
C 0.94 3.86 3.62
C 0.60 0.81 0.68
H -0.17 2.59 4.93
F 1.05 4.83 4.54
H 1.43 -1.30 -0.79
H -2.18 -0.99 -1.24
H -0.81 -3.22 -3.81
C 0.15 1.69 2.99
C -2.34 -2.33 -2.62
C 0.71 1.84 1.72
O -2.71 -1.10 -2.04
C 1.40 3.02 1.43
H 2.05 4.95 2.16
H -3.03 -2.50 -3.44
C 0.94 -3.50 -1.97
H -0.78 -1.46 -3.78
C 1.52 4.03 2.38
H -1.16 -0.14 1.39
C 0.46 -1.21 -1.27
H -0.35 0.78 3.26
H 1.72 -3.53 -1.22
C 0.25 2.70 3.94
H 1.84 3.15 0.46
C -0.38 -0.11 0.66
H 0.44 -0.29 -1.87
H -2.47 -3.15 -1.90
SMILES: C=C(CCO)CO/C=C/c1ccc(F)cc1

22
C9H11ClO
H 0.43 -5.46 2.05
H -0.11 -0.48 2.01
H -1.70 3.02 -2.05
H 1.24 3.16 0.86
H 0.80 0.82 -1.23
C -0.38 -5.24 1.36
H -1.32 -5.44 1.87
H -0.30 -5.92 0.52
C -0.12 -0.33 0.94
C 0.04 2.79 -0.88
C -0.26 -2.70 0.55
H -0.98 0.94 -1.22
C -0.85 3.50 -1.58
C -0.31 -3.85 0.92
H -0.21 -1.20 -0.99
C 1.19 3.45 -0.19
O -0.06 0.98 0.63
H 1.15 4.53 -0.29
C -0.06 1.30 -0.75
H -0.74 4.57 -1.70
C -0.20 -1.36 0.08
Cl 2.75 2.92 -0.91
SMILES: C=C(CCl)CO/C=C/C#CC

29
C10H17ClO
C -1.25 -0.68 0.78
H -2.36 -2.26 -1.17
O -0.14 0.66 -0.84
H 0.51 2.00 -2.19
H -2.43 -3.08 1.21
C -1.27 -2.29 -1.14
H -0.94 -3.27 -1.48
H 1.69 0.82 0.80
C 1.25 2.58 -0.27
H -0.99 -2.96 2.24
C -0.94 0.51 0.26
H -0.89 -1.53 -1.82
H 1.08 -3.10 -0.01
H -1.02 -4.10 0.89
H 2.68 2.33 1.25
H -0.72 2.63 -1.09
H 1.20 -1.37 -0.36
H -1.91 -0.65 1.63
C -0.77 -2.03 0.29
H -1.33 1.43 0.68
H 1.13 -1.94 1.32
C 0.18 2.00 -1.15
Cl 0.19 5.08 -0.01
C 1.57 4.02 -0.50
H 2.43 4.34 0.08
C -1.34 -3.11 1.21
H 1.74 4.24 -1.56
C 0.76 -2.11 0.31
C 1.91 1.87 0.64
SMILES: C=C(CCl)CO/C=C\C(C)(C)C